Bond strengths, calculated (gas phase, 298.15 K, some bonds left out, ±2 kJ/mol)

**CN(C)c1cc(O)on1**

bond	radicals formed	bond dissociation enthalpy (kJ/mol)
C-N	[CH3] (methyl radical) + C[N]c1cc(O)on1	317
O-H	CN(C)c1cc([O])on1 + [H] (hydrogen atom)	320
C-H	[CH2]N(C)c1cc(O)on1 + [H] (hydrogen atom)	385
C-N	C[N]C + Oc1c[c]no1	429
C-O	CN(C)c1c[c]on1 + [OH] (hydroxyl radical)	496
C-H	CN(C)c1[c]c(O)on1 + [H] (hydrogen atom)	509

**CC(=O)Nc1cccc(C(=O)NCCl)c1**

bond	radicals formed	bond dissociation enthalpy (kJ/mol)
C-Cl	[CH2]NC(=O)c1cccc(NC(C)=O)c1 + [Cl] (chlorine atom)	324
C-N	C[C]=O (acetyl radical) + [NH]c1cccc(C(=O)NCCl)c1	352
C-C	[CH3] (methyl radical) + O=[C]Nc1cccc(C(=O)NCCl)c1	371
C-N	CC(=O)Nc1cccc(C([NH])=O)c1 + [CH2]Cl	392
C-N	CC(=O)Nc1cccc([C]=O)c1 + [NH]CCl	403
N-H	CC(=O)[N]c1cccc(C(=O)NCCl)c1 + [H] (hydrogen atom)	407
C-H	[CH2]C(=O)Nc1cccc(C(=O)NCCl)c1 + [H] (hydrogen atom)	409
C-C	CC(=O)Nc1c[c]ccc1 + O=[C]NCCl	431
N-H	CC(=O)Nc1cccc(C(=O)[N]CCl)c1 + [H] (hydrogen atom)	456
C-H	CC(=O)Nc1[c]c(C(=O)NCCl)ccc1 + [H] (hydrogen atom)	459
C-N	CC([NH])=O + O=C(NCCl)c1c[c]ccc1	464
C-H	CC(=O)Nc1cc[c]c(C(=O)NCCl)c1 + [H] (hydrogen atom)	467
C-H	CC(=O)Nc1c[c]cc(C(=O)NCCl)c1 + [H] (hydrogen atom)	473
C-H	CC(=O)Nc1[c]ccc(C(=O)NCCl)c1 + [H] (hydrogen atom)	474

**CCC1C=N1**

bond	radicals formed	bond dissociation enthalpy (kJ/mol)
C-C	[CH2]C (ethyl radical) + [CH]1C=N1	391
C-H	CCC1[C]=N1 + [H] (hydrogen atom)	409
C-H	[CH2]CC1C=N1 + [H] (hydrogen atom)	425
C-H	CC[C]1C=N1 + [H] (hydrogen atom)	426

**CC(=O)CC(O)C(O)Cc1ccc(C)cc1**

bond	radicals formed	bond dissociation enthalpy (kJ/mol)
C-C	CC(=O)CC(O)[CH]O + [CH2]c1ccc(C)cc1	316
C-C	[CH2]C(C)=O + Cc1ccc(CC(O)[CH]O)cc1	350
C-C	CC(=O)C[CH]O + Cc1ccc(C[CH]O)cc1	357
C-C	[CH3] (methyl radical) + Cc1ccc(CC(O)C(O)C[C]=O)cc1	361
C-C	C[C]=O (acetyl radical) + [CH2]C(O)C(O)Cc1ccc(C)cc1	363
C-H	CC(=O)CC(O)C(O)[CH]c1ccc(C)cc1 + [H] (hydrogen atom)	372
C-H	[CH2]c1ccc(CC(O)C(O)CC(C)=O)cc1 + [H] (hydrogen atom)	373
C-H	CC(=O)CC(O)[C](O)Cc1ccc(C)cc1 + [H] (hydrogen atom)	389
C-H	CC(=O)[CH]C(O)C(O)Cc1ccc(C)cc1 + [H] (hydrogen atom)	394
C-H	CC(=O)C[C](O)C(O)Cc1ccc(C)cc1 + [H] (hydrogen atom)	396
C-H	[CH2]C(=O)CC(O)C(O)Cc1ccc(C)cc1 + [H] (hydrogen atom)	404
C-O	CC(=O)CC(O)[CH]Cc1ccc(C)cc1 + [OH] (hydroxyl radical)	409
C-O	CC(=O)C[CH]C(O)Cc1ccc(C)cc1 + [OH] (hydroxyl radical)	414
C-C	CC(=O)CC(O)C(O)Cc1cc[c]cc1 + [CH3] (methyl radical)	434
C-C	[CH2]C(O)C(O)CC(C)=O + Cc1cc[c]cc1	436
O-H	CC(=O)CC(O)C([O])Cc1ccc(C)cc1 + [H] (hydrogen atom)	451
O-H	CC(=O)CC([O])C(O)Cc1ccc(C)cc1 + [H] (hydrogen atom)	456
C-H	CC(=O)CC(O)C(O)Cc1[c]cc(C)cc1 + [H] (hydrogen atom)	470
C-H	CC(=O)CC(O)C(O)Cc1c[c]c(C)cc1 + [H] (hydrogen atom)	470

**COC(=O)N1CCN(C(C)=O)CC1**

bond	radicals formed	bond dissociation enthalpy (kJ/mol)
C-O	[CH3] (methyl radical) + CC(=O)N1CCN(C([O])=O)CC1	359
C-C	COC(=O)N1CCN([C]=O)CC1 + [CH3] (methyl radical)	361
C-N	COC(=O)N1CC[N]CC1 + C[C]=O (acetyl radical)	380
C-H	COC(=O)N1C[CH]N(C(C)=O)CC1 + [H] (hydrogen atom)	391
C-H	COC(=O)N1[CH]CN(C(C)=O)CC1 + [H] (hydrogen atom)	394
C-N	CO[C]=O + CC(=O)N1CC[N]CC1	406
C-O	C[O] (methoxy radical) + CC(=O)N1CCN([C]=O)CC1	412
C-H	[CH2]OC(=O)N1CCN(C(C)=O)CC1 + [H] (hydrogen atom)	416
C-H	[CH2]C(=O)N1CCN(C(=O)OC)CC1 + [H] (hydrogen atom)	416

**COC(=O)N1CCC(C#N)CC1**

bond	radicals formed	bond dissociation enthalpy (kJ/mol)
C-O	[CH3] (methyl radical) + N#CC1CCN(C([O])=O)CC1	357
C-H	COC(=O)N1CC[C](C#N)CC1 + [H] (hydrogen atom)	378
C-H	COC(=O)N1[CH]CC(C#N)CC1 + [H] (hydrogen atom)	391
C-N	CO[C]=O + N#CC1CC[N]CC1	407
C-O	C[O] (methoxy radical) + N#CC1CCN([C]=O)CC1	409
C-H	[CH2]OC(=O)N1CCC(C#N)CC1 + [H] (hydrogen atom)	416
C-H	COC(=O)N1C[CH]C(C#N)CC1 + [H] (hydrogen atom)	425
C-C	COC(=O)N1CC[CH]CC1 + [C]#N	499

**N#CCNC[N+](=O)[O-]**

bond	radicals formed	bond dissociation enthalpy (kJ/mol)
C-N	[CH2]NCC#N + O=[N+][O-]	239
C-N	[CH2]C#N + [NH]C[N+](=O)[O-]	315
C-H	N#C[CH]NC[N+](=O)[O-] + [H] (hydrogen atom)	357
C-H	N#CCN[CH][N+](=O)[O-] + [H] (hydrogen atom)	366
C-N	N#CC[NH] + [CH2][N+](=O)[O-]	366
N-H	N#CC[N]C[N+](=O)[O-] + [H] (hydrogen atom)	433
C-C	[C]#N + [CH2]NC[N+](=O)[O-]	466